# Bonds broken and formed, computed (isolated molecules, 298.15 K, bond dissociation enthalpies in kJ/mol, ±2 kJ/mol)

c1ccc2nocc2c1 + chloromethane (CCl) -> Cc1ccc2nocc2c1 + hydrogen chloride (Cl); broken C-H in c1ccc2nocc2c1 474.2, C-Cl in chloromethane (CCl) 349.7; formed C-C in Cc1ccc2nocc2c1 436.5, H-Cl in hydrogen chloride (Cl) 431.1; ΔH 823.9 - 867.6 = -43.7 kJ/mol

c1ccc2nonc2c1 + chloromethane (CCl) -> methane (C) + Clc1cccc2nonc12; broken H-C in c1ccc2nonc2c1 482.5, C-Cl in chloromethane (CCl) 349.7; formed H-C in methane (C) 438.0, C-Cl in Clc1cccc2nonc12 404.9; ΔH 832.2 - 842.9 = -10.7 kJ/mol